Computed geometry (gas phase, Å, at the energy minimum)

41
C16H18Cl2N4O
H -3.0899 1.5405 -1.8108
N 5.0369 -1.9362 4.0401
H -4.4162 -1.0936 0.4565
H -4.1284 -1.3142 -1.9173
C -1.8967 -0.0693 -1.0954
H -5.1147 0.1538 -1.9054
H -2.3555 -0.7105 -3.7286
N 4.7454 -0.7230 4.5275
H 1.7033 2.1745 2.7093
H 5.7247 -2.4877 4.5200
H 2.3469 -1.6408 0.8504
C -4.1757 -0.2804 -1.5673
H 4.5057 -3.2391 2.4504
C 3.8137 -0.2685 3.6724
C 2.5729 -0.9361 1.6320
H 0.6770 1.6643 0.8173
O 0.6902 -1.1740 -0.5103
H 3.3581 1.7026 4.4753
C 2.2347 1.2311 2.7188
H -0.7281 0.9300 -4.6369
H -4.5213 0.6614 0.3588
Cl 1.4416 1.4598 -2.8628
H -1.2833 2.1542 -3.5063
Cl -0.8368 2.4209 -0.7199
C 3.5240 -1.2113 2.6461
N 0.9903 0.7104 0.7416
C 4.3541 -2.2902 2.9319
H -3.2020 0.7657 -4.1745
C 1.9453 0.2820 1.6846
H 0.1249 -0.4525 -2.7821
C -0.1071 0.5999 -2.6270
H -2.2070 -0.8425 0.7721
C -2.4746 0.3480 -3.4778
C 0.4504 -0.0015 -0.2647
C -4.0097 -0.2144 -0.0418
C -1.1374 1.0810 -3.6387
C -0.5768 0.7078 -1.1672
H -1.6279 -1.0802 -1.4306
N -2.5513 -0.0834 0.2027
C -2.9465 0.4813 -2.0436
C 3.1470 0.9801 3.7011
SMILES: O=C(Nc1ccc2n[nH]cc2c1)[C@]1(Cl)[C@H]2NCC[C@@H]2CC[C@H]1Cl

41
C16H18Cl2N4O
H -3.3925 -0.4021 2.7777
C 0.2233 -0.6266 -1.7108
O 1.2863 1.8530 -0.5967
H -2.1895 2.0474 2.2102
H 0.8314 3.6355 0.9507
C -1.5772 1.3118 1.6864
H -1.0024 0.9123 3.7171
Cl -0.6480 4.0614 2.7017
C 1.4001 -0.3939 -2.3776
H 1.9682 0.5024 -2.1962
N 1.6308 -3.3630 -4.4483
C 2.9144 -1.5138 -4.1526
H -0.6799 -1.4979 1.9247
C 1.0583 -2.5614 -3.5339
N -0.3333 0.2482 -0.7627
H -3.0783 -1.6206 1.5283
H -1.3274 -1.4454 3.5676
C -1.3019 -0.9231 2.6137
C 0.2734 2.9752 1.6025
N 2.7386 -2.6911 -4.7880
C -0.1522 -2.7752 -2.8310
C 0.7467 0.6198 2.5227
C -0.7575 0.5075 2.7335
H 1.2692 0.1285 3.3444
Cl -1.7423 3.1863 -0.2511
H 2.1984 2.0962 1.9382
C -2.6828 -0.7273 2.0082
H 1.3275 2.5058 3.4098
N -2.4329 0.3219 1.0130
C 0.2052 1.3845 -0.2796
C 1.8201 -1.3809 -3.3047
H -3.2870 0.7560 0.6886
H 1.0213 0.0724 1.6190
H 3.7659 -0.8866 -4.3449
H -1.4664 -1.9405 -1.3895
C 1.2215 2.0727 2.4175
H -1.2332 -0.0013 -0.3424
H 3.3479 -3.0966 -5.4751
C -0.5442 -1.8163 -1.9439
H -0.7384 -3.6666 -2.9984
C -0.6811 2.1312 0.7520
SMILES: O=C(Nc1ccc2n[nH]cc2c1)[C@]1(Cl)[C@@H](Cl)CC[C@@H]2CCN[C@@H]21

41
C16H18Cl2N4O
H 3.5871 -1.7945 -1.2150
N -5.1584 0.2093 -3.3777
N 1.8373 -1.7731 0.0037
H 4.1350 0.4833 -0.7722
H -1.5117 -1.4256 1.0856
Cl -0.0806 -1.8926 2.7565
H 2.3627 -1.9157 2.0514
Cl -0.5047 1.3324 3.3974
C 2.0756 -1.1682 1.3113
C -3.4384 1.6908 -3.4056
C 1.0260 0.5616 2.8790
C -4.2858 -0.0982 -2.4028
C -0.1263 -0.0301 0.6995
H -1.3017 1.3357 -1.3844
C 2.0013 1.6115 2.3749
C -2.2427 -0.3781 -0.5294
H 3.7555 0.5792 3.0345
H 1.5930 2.0890 1.4883
O 0.2827 0.9202 0.0525
H 2.4334 0.9339 -0.5531
C 3.3454 0.9530 2.0920
C -2.1392 0.6612 -1.4183
H 1.4291 0.0906 3.7753
H 2.1109 2.3678 3.1515
C 3.2553 -0.1998 1.0996
N -4.6057 1.2875 -3.9489
H 1.9213 -2.7760 0.0286
C -4.3662 -1.1612 -1.4712
H 4.0515 1.6971 1.7203
C 0.7493 -0.5487 1.8590
H -5.1996 -1.8479 -1.4851
H -5.0843 1.7134 -4.7216
C 3.1722 0.1562 -0.3821
H -2.9030 2.5443 -3.7804
H -3.3842 -2.0831 0.1644
H 2.1756 -1.0109 -1.9381
C -3.3563 -1.2812 -0.5630
C 2.7200 -1.1603 -1.0070
H 4.1497 -0.8186 1.2226
N -1.2997 -0.6530 0.4782
C -3.1811 0.7986 -2.3701
SMILES: O=C(Nc1ccc2n[nH]cc2c1)[C@@]1(Cl)[C@H]2NCC[C@H]2CC[C@H]1Cl

21
C7H11NOS
H 0.4806 2.7276 1.6257
S -0.8904 0.8458 -0.9992
C -0.5753 2.4297 1.6547
C -0.3324 0.3005 0.5633
H -1.0704 2.8283 0.7722
H 0.8342 -1.3585 1.2938
C 0.4248 -1.6552 -3.7137
H 1.0598 -2.2029 -1.1805
N -0.7370 0.9852 1.7107
H 1.4939 -1.6329 -3.4962
H -0.0006 -2.5901 -3.3456
H -0.6299 0.9632 3.7779
C 0.3946 -0.8476 0.4524
H -1.0432 2.8691 2.5332
C -0.1207 -0.4983 -1.7784
H -0.5093 -0.6255 3.0136
H 0.8846 0.4755 2.9877
C 0.5138 -1.3170 -0.9001
O -0.2284 -0.5443 -3.1243
H 0.2628 -1.5705 -4.7825
C -0.2114 0.4178 2.9353
SMILES: COc1ccc(N(C)C)s1

46
C18H24N4
H -1.0509 1.2171 -0.0295
C 1.6908 -1.1525 -0.9361
N -0.5625 2.0580 1.7762
H 1.6023 -1.2843 1.1931
H -3.6572 2.1353 1.9603
N -3.8172 3.6212 -0.7636
H 1.8284 0.8579 0.8934
C -2.2893 3.3086 0.6159
H -0.9541 4.0588 2.0972
H -0.2250 3.7537 0.5219
H 1.6795 2.0892 4.6123
H 0.3043 -1.9564 -2.3741
H 2.1501 0.8014 -1.6479
H 0.0636 -4.0516 -0.9336
H 2.6111 -3.3119 0.5678
H 1.4523 -5.0961 -0.6810
C 1.5256 -3.2544 0.4375
C -0.6896 -0.3392 1.3816
H -4.2954 3.9371 -1.5873
H 1.8575 -1.5285 -3.0481
H 1.0780 -3.6895 1.3336
C -3.4715 2.7014 1.0659
H 2.8971 -3.4945 -1.9158
H -1.7527 -0.3045 1.6280
C -0.9427 3.3699 1.2541
N -4.4322 2.9136 0.1682
C 1.0461 2.0870 3.7620
C 1.1498 -4.0549 -0.8016
H 1.5532 -3.9982 -2.9286
C 1.1209 -1.7795 0.3449
H -1.5909 0.9313 -3.4400
H 1.2270 2.1889 -0.0723
C -0.3891 -1.5561 0.5100
N -2.5366 3.8850 -0.5603
C 1.2969 0.3388 -1.1446
C -0.7737 0.7513 -2.7866
C 1.8098 -3.4390 -2.0277
H -0.1502 -0.4443 2.3274
C 0.2948 2.0796 2.8157
C 0.1594 0.5377 -2.0521
H -0.8836 -1.4575 -0.4594
H 2.7799 -1.1530 -0.8122
C 1.3787 -1.9866 -2.1794
H -0.8314 -2.4304 0.9927
C 1.0703 1.1329 0.1583
C -0.3317 1.0071 0.7637
SMILES: C#C[C@H]1C[C@H](N(C#C)Cc2cn[nH]n2)CC[C@H]2CCCC[C@H]21

46
C18H24N4
C 2.2122 -2.3578 -1.3571
H -2.5395 0.9434 2.2176
H -0.1206 2.1352 -1.6615
H -0.8778 -0.1169 -1.9550
H -4.3453 2.3595 0.2067
N 4.9230 -4.5397 -0.8452
H 0.6672 3.1849 -0.5119
H 1.3205 0.9579 0.7424
C 1.8289 -1.7221 1.9821
C -1.7777 3.4515 0.2271
H 1.4173 -0.0362 -2.0978
C -2.8899 3.5331 1.2634
H -0.5793 2.0845 1.3465
H -4.5648 2.3513 1.9474
H 2.2522 -2.0011 -2.3873
H -1.0951 4.2964 0.3419
H -3.6921 0.1745 1.1411
C -0.3777 -0.6298 -1.1304
C 1.8808 -1.4606 0.8040
C -2.1976 -1.5148 0.2208
C -2.9755 -2.4369 0.2349
H -0.3864 -1.6883 -1.3907
H 5.3499 -5.4460 -0.8985
N 5.5652 -3.4975 -0.3486
C 0.2157 2.1967 -0.6211
H -2.4433 3.5605 2.2619
H -3.4540 4.4591 1.1421
N 3.6803 -4.3339 -1.2502
C -3.8098 2.3256 1.1604
C 3.4938 -3.0369 -1.0084
H -0.5854 -0.4916 1.0265
C -0.9841 2.1465 0.3266
C -3.0195 1.0254 1.2358
C 4.6675 -2.5177 -0.4445
H -3.6592 -3.2483 0.2675
H 1.7834 -1.9478 3.0173
C -1.2269 -0.4182 0.1432
H 4.8828 -1.5231 -0.1008
C -1.9386 0.9540 0.1540
C 1.2898 1.1488 -0.3331
C 1.0806 -0.1666 -1.0665
N 1.9966 -1.1830 -0.5130
H -2.2063 3.5267 -0.7786
H -2.4345 1.0568 -0.8210
H 2.2764 1.5263 -0.6040
H 1.3965 -3.0836 -1.2862
SMILES: C#C[C@H]1C[C@H](N(C#C)Cc2cn[nH]n2)CC[C@H]2CCCC[C@@H]21